# Conformers (calculated, gas phase, atoms numbered as in the SMILES, hydrogens last, ±0.1 kcal/mol)

## CS(=O)(=O)CC(=O)OC(=O)CC1CC1

conformer	shape	ΔE (kcal/mol)
1	C1-S2-C5-C6 74°; S2-C5-C6-O7 -71°; C5-C6-O8-C9 -170°; C6-O8-C9-O10 -112°; O8-C9-C11-C12 86°	0.00
2	C1-S2-C5-C6 -56°; S2-C5-C6-O7 110°; C5-C6-O8-C9 -34°; C6-O8-C9-O10 -24°; O8-C9-C11-C12 168°	0.20
3	C1-S2-C5-C6 -69°; S2-C5-C6-O7 73°; C5-C6-O8-C9 -178°; C6-O8-C9-O10 62°; O8-C9-C11-C12 59°	0.40
4	C1-S2-C5-C6 74°; S2-C5-C6-O7 -77°; C5-C6-O8-C9 -161°; C6-O8-C9-O10 -136°; O8-C9-C11-C12 150°	0.58

## O=Cc1coc(CO)n1

conformer	shape	ΔE (kcal/mol)
1	O1-C2-C3-C4 0°; O5-C6-C7-O8 -177°; C6-C7-O8-H14 -5°; hydrogen bond O8-H···N9 2.17 Å	0.00
2	O1-C2-C3-C4 -1°; O5-C6-C7-O8 -57°; C6-C7-O8-H14 66°	1.10
3	O1-C2-C3-C4 179°; O5-C6-C7-O8 -178°; C6-C7-O8-H14 -3°; hydrogen bond O8-H···N9 2.17 Å	1.68
4	O1-C2-C3-C4 0°; O5-C6-C7-O8 64°; C6-C7-O8-H14 -174°	2.08
5	O1-C2-C3-C4 -179°; O5-C6-C7-O8 -54°; C6-C7-O8-H14 65°	3.25

14
O=Cc1coc(CO)n1 conformer 1, 0.00 kcal/mol
O -2.2254 0.7806 -2.8218
C -2.0302 0.2088 -1.7736
C -0.7708 0.3052 -1.0287
C 0.3502 0.9989 -1.3381
O 1.2631 0.7841 -0.3513
C 0.6345 -0.0433 0.5174
C 1.3520 -0.4867 1.7443
O 0.5602 -1.3815 2.4811
N -0.5654 -0.3632 0.1782
H -2.7949 -0.4298 -1.3059
H 0.6349 1.6359 -2.1532
H 2.2894 -0.9670 1.4568
H 1.6007 0.3903 2.3473
H -0.2985 -1.4322 2.0476

14
O=Cc1coc(CO)n1 conformer 2, 1.10 kcal/mol
O 0.4465 1.8459 -3.2640
C 0.9682 1.5376 -2.2164
C 0.3190 0.6877 -1.2134
C -0.9125 0.1233 -1.2436
O -1.0799 -0.5751 -0.0918
C 0.0819 -0.3868 0.5977
C 0.1864 -1.0494 1.9274
O -0.8625 -0.6754 2.7971
N 0.9427 0.3494 -0.0144
H 1.9781 1.8800 -1.9440
H -1.7204 0.1287 -1.9494
H 0.2240 -2.1335 1.7938
H 1.1162 -0.7243 2.3828
H -1.6877 -1.0082 2.4381

14
O=Cc1coc(CO)n1 conformer 3, 1.68 kcal/mol
O 1.0843 -2.3694 2.1261
C 1.1605 -1.1654 2.1553
C 0.6194 -0.2765 1.1232
C 0.6686 1.0780 1.1140
O 0.0518 1.5201 -0.0151
C -0.3448 0.3820 -0.6405
C -1.0625 0.4858 -1.9403
O -1.4223 -0.7870 -2.4072
N -0.0432 -0.7058 -0.0256
H 1.6581 -0.6406 2.9888
H 1.0721 1.8205 1.7766
H -1.9533 1.1039 -1.8077
H -0.4151 0.9893 -2.6629
H -1.0737 -1.4349 -1.7846

14
O=Cc1coc(CO)n1 conformer 4, 2.08 kcal/mol
O 2.3199 1.2074 -2.7987
C 1.2961 0.6270 -2.5145
C 0.8666 0.3784 -1.1358
C 1.4783 0.7235 0.0244
O 0.7105 0.2838 1.0495
C -0.3558 -0.3113 0.4505
C -1.3921 -0.9108 1.3269
O -1.9871 0.1313 2.0801
N -0.3180 -0.2884 -0.8382
H 0.6110 0.2424 -3.2854
H 2.3870 1.2410 0.2645
H -2.1097 -1.4115 0.6774
H -0.9231 -1.6496 1.9815
H -2.5838 -0.2633 2.7179

## O=C(O)c1cnnc2cncnc12

conformer	shape	ΔE (kcal/mol)
1	O1-C2-O3-H14 -180°; O1-C2-C4-C5 0°; hydrogen bond O3-H···N12 1.80 Å	0.00
2	O1-C2-O3-H14 -2°; O1-C2-C4-C5 -36°	4.76
3	O1-C2-O3-H14 -1°; O1-C2-C4-C5 142°	5.31

17
O=C(O)c1cnnc2cncnc12 conformer 1, 0.00 kcal/mol
O 2.3780 -2.5095 0.7460
C 1.2791 -2.0705 0.5444
O 0.1863 -2.8268 0.5819
C 1.0757 -0.6095 0.2329
C 2.1733 0.2186 0.1800
N 2.1306 1.5525 -0.0878
N 0.9872 2.1296 -0.3163
C -0.1439 1.3798 -0.2842
C -1.3898 2.0049 -0.5386
N -2.5162 1.3367 -0.5278
C -2.4270 0.0059 -0.2565
N -1.3425 -0.6845 -0.0045
C -0.1656 0.0049 -0.0161
H -0.6049 -2.2802 0.3895
H 3.1591 -0.1845 0.3588
H -1.4157 3.0668 -0.7506
H -3.3634 -0.5343 -0.2511

17
O=C(O)c1cnnc2cncnc12 conformer 2, 4.76 kcal/mol
O -2.1828 2.0503 1.5840
C -1.6060 1.0040 1.4412
O -1.5216 0.0602 2.3827
C -0.9599 0.6074 0.1553
C -1.5773 0.9806 -1.0160
N -1.1267 0.6800 -2.2625
N -0.0215 0.0079 -2.3982
C 0.6603 -0.3701 -1.2868
C 1.8793 -1.0762 -1.4517
N 2.6003 -1.4558 -0.4297
C 2.1136 -1.1234 0.8035
N 1.0089 -0.4852 1.0932
C 0.2495 -0.1048 0.0297
H -1.9773 0.4087 3.1605
H -2.4954 1.5495 -0.9899
H 2.2261 -1.3037 -2.4524
H 2.7307 -1.4295 1.6370

17
O=C(O)c1cnnc2cncnc12 conformer 3, 5.31 kcal/mol
O 0.4498 -2.8538 -0.2728
C 0.9391 -2.0577 0.4769
O 1.9982 -2.3252 1.2673
C 0.4343 -0.6728 0.7016
C 0.4514 -0.1114 1.9573
N -0.0754 1.1035 2.2722
N -0.6338 1.8199 1.3429
C -0.6630 1.3433 0.0711
C -1.2558 2.1458 -0.9366
N -1.2997 1.7620 -2.1853
C -0.7300 0.5503 -2.4605
N -0.1649 -0.2870 -1.6287
C -0.1404 0.1031 -0.3263
H 2.2348 -3.2462 1.0973
H 0.8910 -0.6367 2.7915
H -1.6821 3.1041 -0.6661
H -0.7537 0.2588 -3.5016

## C=CC1CCN(Cl)CC1

conformer	shape	ΔE (kcal/mol)
1	C1-C2-C3-C4 -120°; C2 on C3 equatorial; Cl7 on N6 equatorial	0.00
2	C1-C2-C3-C4 1°; C2 on C3 equatorial; Cl7 on N6 equatorial	0.40
3	C1-C2-C3-C4 118°; C2 on C3 equatorial; Cl7 on N6 axial	1.53
4	C1-C2-C3-C4 -122°; C2 on C3 equatorial; Cl7 on N6 axial	1.93
5	C1-C2-C3-C4 9°; C2 on C3 axial; Cl7 on N6 axial	3.10

## C=C[C@H](S)S/C=C/CC(C)=O

conformer	shape	ΔE (kcal/mol)
1	C1-C2-C3-S4 -124°; C2-C3-S4-H16 -173°; C2-C3-S5-C6 -67°; C3-S5-C6-C7 -137°; C6-C7-C8-C9 -132°	0.00
2	C1-C2-C3-S4 8°; C2-C3-S4-H16 -176°; C2-C3-S5-C6 59°; C3-S5-C6-C7 -143°; C6-C7-C8-C9 -131°	0.34
3	C1-C2-C3-S4 -126°; C2-C3-S4-H16 -174°; C2-C3-S5-C6 -67°; C3-S5-C6-C7 -139°; C6-C7-C8-C9 -109°	0.45
4	C1-C2-C3-S4 -122°; C2-C3-S4-H16 -172°; C2-C3-S5-C6 -68°; C3-S5-C6-C7 136°; C6-C7-C8-C9 131°	0.47
5	C1-C2-C3-S4 -114°; C2-C3-S4-H16 -166°; C2-C3-S5-C6 69°; C3-S5-C6-C7 136°; C6-C7-C8-C9 111°	1.07

## C=C[C@H](S)S/C=C\CC(C)=O

conformer	shape	ΔE (kcal/mol)
1	C1-C2-C3-S4 -124°; C2-C3-S4-H16 -173°; C2-C3-S5-C6 -67°; C3-S5-C6-C7 -151°; C6-C7-C8-C9 -101°	0.00
2	C1-C2-C3-S4 -128°; C2-C3-S4-H16 177°; C2-C3-S5-C6 -69°; C3-S5-C6-C7 -112°; C6-C7-C8-C9 59°	0.69
3	C1-C2-C3-S4 -113°; C2-C3-S4-H16 -172°; C2-C3-S5-C6 63°; C3-S5-C6-C7 -149°; C6-C7-C8-C9 -101°	0.70
4	C1-C2-C3-S4 -116°; C2-C3-S4-H16 -171°; C2-C3-S5-C6 61°; C3-S5-C6-C7 -146°; C6-C7-C8-C9 108°	0.95
5	C1-C2-C3-S4 -126°; C2-C3-S4-H16 70°; C2-C3-S5-C6 -164°; C3-S5-C6-C7 108°; C6-C7-C8-C9 -63°	1.09